**Isomers, calculated (isolated molecules, 298.15 K)**

**C7H10F3N5O (±0.7 kcal/mol)**

{"isomer": "FC(F)(F)O[C@H]1NCC[C@@H]1Cc1nnn[nH]1", "enthalpy_above_the_lowest_of_these_kcal_per_mol": 7.4}
{"isomer": "CC(=O)NC[C@H](C)n1nnnc1C(F)(F)F", "enthalpy_above_the_lowest_of_these_kcal_per_mol": 2.8}
{"isomer": "CC(C)NC(=O)c1nnn(CC(F)(F)F)n1", "enthalpy_above_the_lowest_of_these_kcal_per_mol": 0.0}

**C8H15P (±0.4 kcal/mol)**

{"isomer": "CC(C)C1=C[C@H]1P(C)C", "enthalpy_above_the_lowest_of_these_kcal_per_mol": 45.2}
{"isomer": "CC#CCCCP(C)C", "enthalpy_above_the_lowest_of_these_kcal_per_mol": 27.6}
{"isomer": "CP(C)[C@H]1CC=CCC1", "enthalpy_above_the_lowest_of_these_kcal_per_mol": 0.0}
{"isomer": "C=C(/C=C/CC)P(C)C", "enthalpy_above_the_lowest_of_these_kcal_per_mol": 15.0}
{"isomer": "C=C(C)[P@H]CC1CCC1", "enthalpy_above_the_lowest_of_these_kcal_per_mol": 29.0}

**C10H17N (±0.2 kcal/mol)**

{"isomer": "C=C[C@H]1CC[C@H]2NCCC[C@H]12", "enthalpy_above_the_lowest_of_these_kcal_per_mol": 0.8}
{"isomer": "C=C[C@H]1CC[C@@H]2NCCC[C@H]12", "enthalpy_above_the_lowest_of_these_kcal_per_mol": 0.0}
{"isomer": "C=C[C@H]1CC[C@@H]2NCCC[C@@H]12", "enthalpy_above_the_lowest_of_these_kcal_per_mol": 2.5}
{"isomer": "C=C[C@H]1CC[C@H]2NCCC[C@@H]12", "enthalpy_above_the_lowest_of_these_kcal_per_mol": 2.4}

**C15H23N3O3 (±0.3 kcal/mol)**

{"isomer": "ONc1cncc(OC[C@H]2CCCOC[C@@H]3CCC[C@@H]32)n1", "enthalpy_above_the_lowest_of_these_kcal_per_mol": 0.4}
{"isomer": "ONc1cncc(OC[C@H]2CCCOC[C@H]3CCC[C@H]32)n1", "enthalpy_above_the_lowest_of_these_kcal_per_mol": 3.0}
{"isomer": "ONc1cncc(OC[C@H]2CCCOC[C@H]3CCC[C@@H]32)n1", "enthalpy_above_the_lowest_of_these_kcal_per_mol": 1.8}
{"isomer": "ONc1cncc(OC[C@H]2CCCOC[C@@H]3CCC[C@H]32)n1", "enthalpy_above_the_lowest_of_these_kcal_per_mol": 0.0}

**C9H16 (±0.19 kcal/mol)**

{"isomer": "C=C(C)[C@H]1CC[C@@H](C)C1", "enthalpy_above_the_lowest_of_these_kcal_per_mol": 0.0}
{"isomer": "C=C(C)[C@H]1CC[C@H](C)C1", "enthalpy_above_the_lowest_of_these_kcal_per_mol": 0.3}

**C7H16O3SSi (±0.2 kcal/mol)**

{"isomer": "C[Si](C)(C)CO/C=C/S(C)(=O)=O", "enthalpy_above_the_lowest_of_these_kcal_per_mol": 0.0}
{"isomer": "C[Si](C)(C)CO/C=C\\S(C)(=O)=O", "enthalpy_above_the_lowest_of_these_kcal_per_mol": 3.3}

**C15H21NO2S (±0.3 kcal/mol)**

{"isomer": "O=S(=O)([C@H]1CCc2ccccc2C1)[C@H]1CCCCN1", "enthalpy_above_the_lowest_of_these_kcal_per_mol": 0.0}
{"isomer": "O=S(=O)([C@H]1CCc2ccccc2C1)[C@@H]1CCCCN1", "enthalpy_above_the_lowest_of_these_kcal_per_mol": 2.7}

**C10H16N2O2 (±0.2 kcal/mol)**

{"isomer": "C=C[C@@H](C[C@@H](C=C)C(N)=O)NC(C)=O", "enthalpy_above_the_lowest_of_these_kcal_per_mol": 1.6}
{"isomer": "C=C[C@H](C[C@@H](C=C)C(N)=O)NC(C)=O", "enthalpy_above_the_lowest_of_these_kcal_per_mol": 0.0}